Conformers, calculated (gas phase, atoms numbered as in the SMILES, hydrogens last, from a machine-learned potential, ±0.4 kJ/mol)

FC/C(=C/CCl)C1CC1:

| conformer | shape | energy above the lowest (kJ/mol) |
| --- | --- | --- |
| 1 | F1-C2-C3-C4 -119°; C3-C4-C5-Cl6 111°; C2-C3-C7-C8 134° | 0.0 |
| 2 | F1-C2-C3-C4 1°; C3-C4-C5-Cl6 113°; C2-C3-C7-C8 -56° | 3.6 |
| 3 | F1-C2-C3-C4 -124°; C3-C4-C5-Cl6 104°; C2-C3-C7-C8 -143° | 10.4 |

19
FC/C(=C/CCl)C1CC1 conformer 1, 0.0 kJ/mol
F 0.657 -1.404 -2.542
C 0.448 -0.094 -2.115
C -0.174 -0.108 -0.754
C -1.378 0.450 -0.581
C -2.146 0.470 0.690
Cl -2.239 2.145 1.344
C 0.629 -0.781 0.303
C 0.836 -0.169 1.662
C 1.968 -0.198 0.676
H -0.194 0.395 -2.845
H 1.425 0.389 -2.097
H -1.858 0.927 -1.428
H -1.692 -0.143 1.459
H -3.175 0.161 0.532
H 0.602 -1.862 0.264
H 0.882 -0.834 2.511
H 0.381 0.791 1.856
H 2.787 -0.878 0.845
H 2.240 0.744 0.221

19
FC/C(=C/CCl)C1CC1 conformer 2, 3.6 kJ/mol
F 0.568 -3.023 0.346
C 0.479 -1.807 0.993
C 0.297 -0.666 0.037
C 0.212 -0.879 -1.279
C 0.108 0.190 -2.306
Cl 1.606 0.229 -3.305
C 0.295 0.670 0.697
C -0.689 0.963 1.804
C -0.813 1.663 0.483
H 1.396 -1.665 1.568
H -0.356 -1.864 1.691
H 0.261 -1.896 -1.646
H 0.005 1.177 -1.875
H -0.702 0.004 -3.006
H 1.281 1.095 0.841
H -0.340 1.528 2.654
H -1.428 0.209 2.029
H -0.550 2.708 0.431
H -1.630 1.363 -0.155

19
FC/C(=C/CCl)C1CC1 conformer 3, 10.4 kJ/mol
F 0.499 3.004 0.288
C -0.526 2.158 0.701
C -0.315 0.781 0.148
C -1.312 0.248 -0.574
C -1.395 -1.112 -1.170
Cl -2.501 -2.155 -0.200
C 0.990 0.189 0.537
C 1.819 -0.672 -0.384
C 1.176 -1.284 0.822
H -1.467 2.585 0.362
H -0.501 2.144 1.792
H -2.195 0.858 -0.728
H -1.829 -1.077 -2.164
H -0.451 -1.638 -1.213
H 1.572 0.850 1.162
H 1.415 -0.887 -1.361
H 2.887 -0.519 -0.363
H 1.814 -1.542 1.652
H 0.320 -1.929 0.695

C=C(/C=N/O)N(B(O)O)S(=O)(=O)c1[nH]ccc1C#N:

| conformer | shape | energy above the lowest (kJ/mol) |
| --- | --- | --- |
| 1 | C1-C2-C3-N4 -180°; C3-N4-O5-H23 178°; C1-C2-N6-B7 113°; C2-N6-B7-O8 166°; N6-B7-O8-H24 -1°; hydrogen bond O8-H···O11 1.88 Å | 0.0 |
| 2 | C1-C2-C3-N4 174°; C3-N4-O5-H23 -180°; C1-C2-N6-B7 -98°; C2-N6-B7-O8 -170°; N6-B7-O8-H24 0°; hydrogen bond O8-H···O11 1.89 Å | 4.6 |
| 3 | C1-C2-C3-N4 -173°; C3-N4-O5-H23 178°; C1-C2-N6-B7 81°; C2-N6-B7-O8 178°; N6-B7-O8-H24 179° | 7.3 |
| 4 | C1-C2-C3-N4 177°; C3-N4-O5-H23 164°; C1-C2-N6-B7 83°; C2-N6-B7-O8 -179°; N6-B7-O8-H24 -179°; hydrogen bond O5-H···N19 2.01 Å | 15.4 |
| 5 | C1-C2-C3-N4 -7°; C3-N4-O5-H23 178°; C1-C2-N6-B7 53°; C2-N6-B7-O8 -163°; N6-B7-O8-H24 11°; hydrogen bond O8-H···O11 1.95 Å | 25.0 |